Proton affinities of CSc1cnc(F)cn1, calculated (isolated molecules, 298.15 K, machine-learned potential, ±2 kJ/mol)

ion formed: atom, proton affinity (kJ/mol)
CSc1cnc(F)c[nH+]1: N, 866
CSc1c[nH+]c(F)cn1: N, 851
C[SH+]c1cnc(F)cn1: S, 796